Electron affinities of radicals (calculated, isolated molecules, 298.15 K, ±0.02 eV):

radical	anion	electron affinity (eV)
CSC[N]C(=O)NCBr	CSC[N-]C(=O)NCBr	3.218